## Geometry (calculated, gas phase, Å, at the energy minimum)

### Brc1ccc(Cc2ccccc2)s1, C11H9BrS

Rotational constants (GHz): 1.243, 0.230, 0.215

22
Brc1ccc(Cc2ccccc2)s1 C11H9BrS
Br -4.0370 -3.0209 1.0253
C -3.0593 -1.4295 1.0163
C -3.0865 -0.4482 1.9592
C -2.2032 0.6185 1.6230
C -1.5361 0.4251 0.4473
C -0.5477 1.3356 -0.2192
C 0.7539 0.6499 -0.5561
C 1.1168 0.4179 -1.8792
C 2.3053 -0.2415 -2.1839
C 3.1425 -0.6722 -1.1635
C 2.7868 -0.4433 0.1635
C 1.5996 0.2101 0.4633
S -1.9738 -1.0841 -0.2686
H -3.7004 -0.4900 2.8447
H -2.0689 1.5013 2.2309
H -0.3659 2.1707 0.4596
H -0.9797 1.7535 -1.1305
H 0.4658 0.7531 -2.6766
H 2.5726 -0.4177 -3.2163
H 4.0645 -1.1851 -1.3973
H 3.4332 -0.7780 0.9626
H 1.3174 0.3749 1.4956

### C#CCc1ccc(-c2ccc(F)cc2)s1, C13H9FS

Rotational constants (GHz): 1.684, 0.234, 0.210

24
C#CCc1ccc(-c2ccc(F)cc2)s1 C13H9FS
C 2.4429 4.2205 -1.6112
C 2.1885 3.8016 -0.5110
C 1.8814 3.2729 0.8186
C 0.9174 2.1215 0.7983
C -0.2350 1.9924 1.5188
C -0.8945 0.7544 1.2940
C -0.2349 -0.0491 0.4022
C -0.6180 -1.3806 -0.0754
C -0.2524 -1.8303 -1.3472
C -0.6262 -3.0904 -1.7963
C -1.3784 -3.8944 -0.9608
F -1.7468 -5.1124 -1.3892
C -1.7593 -3.4872 0.3050
C -1.3686 -2.2297 0.7438
S 1.2034 0.7227 -0.1603
H 2.6645 4.5916 -2.5808
H 2.8139 2.9737 1.3014
H 1.4477 4.0637 1.4314
H -0.6018 2.7643 2.1793
H -1.8359 0.4819 1.7465
H 0.3167 -1.1832 -2.0010
H -0.3527 -3.4446 -2.7786
H -2.3378 -4.1499 0.9310
H -1.6340 -1.9097 1.7415

### C#CCc1ccc(-c2ccc(OC)cc2)s1, C14H12OS

Rotational constants (GHz): 2.232, 0.175, 0.164

28
C#CCc1ccc(-c2ccc(OC)cc2)s1 C14H12OS
C -2.3095 0.4996 -6.2068
C -1.4417 0.0812 -5.4839
C -0.3916 -0.4257 -4.6044
C -0.6486 -0.1088 -3.1566
C -1.6989 0.5555 -2.5954
C -1.5924 0.6644 -1.1809
C -0.4613 0.0821 -0.6756
C -0.0235 -0.0041 0.7194
C 1.3245 -0.0721 1.0610
C 1.7371 -0.1487 2.3896
C 0.7856 -0.1498 3.4043
O 1.0735 -0.2173 4.7303
C 2.4405 -0.2869 5.0855
C -0.5711 -0.0824 3.0790
C -0.9663 -0.0167 1.7572
S 0.4751 -0.6129 -1.9520
H -3.0700 0.8651 -6.8507
H 0.5646 0.0006 -4.9143
H -0.3091 -1.5060 -4.7397
H -2.5118 0.9568 -3.1812
H -2.3127 1.1777 -0.5618
H 2.0751 -0.0494 0.2817
H 2.7916 -0.1966 2.6115
H 2.4656 -0.3321 6.1688
H 2.9104 -1.1809 4.6722
H 2.9819 0.5973 4.7447
H -1.2965 -0.0968 3.8796
H -2.0206 0.0073 1.5186

### C#CCc1ccc(-c2ccccc2)s1, C13H10S

Rotational constants (GHz): 2.451, 0.276, 0.250

24
C#CCc1ccc(-c2ccccc2)s1 C13H10S
C 2.9634 4.7532 -0.7521
C 2.2347 4.1460 -0.0100
C 1.3452 3.4012 0.8774
C 0.9504 2.0673 0.3044
C 1.3177 1.5030 -0.8819
C 0.7358 0.2224 -1.0881
C -0.0700 -0.1797 -0.0566
C -0.8220 -1.4298 0.0819
C -1.9620 -1.5063 0.8871
C -2.6632 -2.6991 1.0114
C -2.2430 -3.8337 0.3268
C -1.1117 -3.7670 -0.4806
C -0.4035 -2.5789 -0.5974
S -0.1077 1.0285 1.1793
H 3.6038 5.2927 -1.4044
H 1.8388 3.2630 1.8413
H 0.4531 4.0013 1.0674
H 1.9767 1.9959 -1.5801
H 0.8884 -0.3695 -1.9779
H -2.3085 -0.6235 1.4083
H -3.5434 -2.7381 1.6375
H -2.7899 -4.7607 0.4223
H -0.7737 -4.6454 -1.0121
H 0.4908 -2.5427 -1.2039

### C#CCc1ccc(B(O)O)s1, C7H7BO2S

Rotational constants (GHz): 2.275, 0.525, 0.441

18
C#CCc1ccc(B(O)O)s1 C7H7BO2S
C 2.3766 -2.5946 2.0615
C 2.4091 -1.8223 1.1379
C 2.4314 -0.8948 0.0073
C 1.1623 -0.1055 -0.1517
C 1.0490 1.2247 -0.4569
C -0.2975 1.6414 -0.6031
C -1.2084 0.6312 -0.4072
B -2.7548 0.7336 -0.4702
O -3.2934 1.9324 -0.8224
O -3.6061 -0.3001 -0.1962
S -0.3840 -0.8362 -0.0398
H 2.3490 -3.2711 2.8790
H 2.6308 -1.4603 -0.9054
H 3.2563 -0.1923 0.1290
H 1.9050 1.8739 -0.5689
H -0.6016 2.6506 -0.8365
H -4.2521 1.9008 -0.8241
H -3.1718 -1.1114 0.0675

### C#CCc1ccc(Br)s1, C7H5BrS

Rotational constants (GHz): 2.746, 0.453, 0.401

14
C#CCc1ccc(Br)s1 C7H5BrS
C -2.0315 2.1771 1.5815
C -1.3255 1.8671 0.6563
C -0.4821 1.4634 -0.4686
C 0.0736 0.0744 -0.3301
C 1.3573 -0.3307 -0.5551
C 1.5457 -1.7322 -0.3846
C 0.3841 -2.3483 -0.0316
Br 0.1386 -4.1660 0.3196
S -0.9326 -1.2554 0.1056
H -2.6494 2.4510 2.3998
H -1.0632 1.5444 -1.3892
H 0.3562 2.1544 -0.5622
H 2.1464 0.3519 -0.8339
H 2.4825 -2.2512 -0.5076